Computed acidities (isolated molecules, 298.15 K, ±0.5 kcal/mol):

**CCC1COC(NC(C)=O)C1**

| ion formed | atom | deprotonation enthalpy (kcal/mol) |
| --- | --- | --- |
| CCC1COC([N-]C(C)=O)C1 | N | 355.2 |
| [CH2-]C(=O)NC1CC(CC)CO1 | C | 372.5 |

**CCC1COC(O)C1**

| ion formed | atom | deprotonation enthalpy (kcal/mol) |
| --- | --- | --- |
| CCC1COC([O-])C1 | O | 366.8 |

**CCC1COC(OC(C)=O)C1**

| ion formed | atom | deprotonation enthalpy (kcal/mol) |
| --- | --- | --- |
| [CH2-]C(=O)OC1CC(CC)CO1 | C | 368.3 |

**CCC1COC(OS(=O)(=O)O)C1**

| ion formed | atom | deprotonation enthalpy (kcal/mol) |
| --- | --- | --- |
| CCC1COC(OS(=O)(=O)[O-])C1 | O | 315.1 |